Computed reaction enthalpies from bond strengths (gas phase, 298.15 K, bond dissociation enthalpies in kJ/mol, from a machine-learned potential, ±1.9 kJ/mol)

C#CC(C)C (isopropylacetylene) + S (hydrogen sulfide) -> CS (methanethiol) + C#CCC (ethylacetylene)
Broken: C-C in C#CC(C)C (isopropylacetylene) 326.0, S-H in S (hydrogen sulfide) 380.5
Formed: C-S in CS (methanethiol) 311.1, C-H in C#CCC (ethylacetylene) 371.1
ΔH = 706.5 - 682.2 = 24.3 kJ/mol

Oc1ccc(Cl)[nH]1 + ClCl (chlorine) -> Cl (hydrogen chloride) + Oc1[nH]c(Cl)cc1Cl
Broken: H-C in Oc1ccc(Cl)[nH]1 503.6, Cl-Cl in ClCl (chlorine) 242.0
Formed: H-Cl in Cl (hydrogen chloride) 431.1, C-Cl in Oc1[nH]c(Cl)cc1Cl 429.5
ΔH = 745.6 - 860.6 = -115.0 kJ/mol